## Geometry, computed (gas phase, Å, at the energy minimum)

### CC/C=C\C=C/OC(F)(F)F, C7H9F3O

Rotational constants (GHz): 3.370, 0.356, 0.349

20
C7H9F3O
H 1.9135 -0.7914 -3.4928
F -4.0042 -0.2734 2.6863
F -2.5000 0.8234 3.7714
C -0.6813 0.0428 1.8680
F -2.3476 -1.3071 3.5970
O -2.0628 -0.0598 1.7769
H -0.2716 -0.0037 2.8646
C -0.4996 0.2452 -0.5805
C -2.7144 -0.2021 2.9447
H 1.9121 1.4700 -2.4016
C 2.3408 -0.6338 -2.5028
C 0.2147 0.4161 -1.7044
H -0.3288 0.4198 -2.6431
H -1.5724 0.1342 -0.6634
H 3.4142 -0.4916 -2.6176
H 2.1740 -1.5391 -1.9206
C 0.0490 0.1904 0.7622
H 2.1509 0.7238 -0.8392
H 1.1156 0.2643 0.9127
C 1.6981 0.5719 -1.8178

### CC/C=C\C=C\OC(F)(F)F, C7H9F3O

Rotational constants (GHz): 3.141, 0.342, 0.332

20
C7H9F3O
H 0.4607 0.5772 -3.3148
C -2.0090 -1.5132 3.2664
O -1.8035 -0.8279 2.1272
H 0.6451 3.0102 -2.9334
H 2.3009 -0.2828 -1.8695
H 2.2123 2.2579 -2.6400
H -0.4945 1.0159 -1.9182
F -1.9857 -2.8336 3.0729
C -0.5883 -1.0579 1.4998
H 0.0765 -1.7511 1.9938
H 1.2025 2.7359 -1.2798
C 1.1835 2.3198 -2.2860
C 1.3164 -0.0443 -1.4817
F -1.0864 -1.2427 4.1925
C 0.5275 0.9396 -2.2865
F -3.1917 -1.1762 3.7376
H 1.6471 -1.3130 0.1395
C -0.3115 -0.4299 0.3584
C 0.9498 -0.6294 -0.3311
H -1.0517 0.2457 -0.0468

### FCNC(=S)NC1CC1, C5H9FN2S

Rotational constants (GHz): 1.892, 0.907, 0.666

18
C5H9FN2S
H 0.5547 -0.5337 2.1307
H 2.6041 0.9232 1.3033
S -0.9305 -2.6061 1.3251
H -2.5979 -0.9265 -1.9842
N 0.2377 -0.2506 1.2193
H 1.0579 2.1328 -1.0937
C 1.3122 1.3043 -0.4503
C 0.4709 1.0880 0.7846
H 1.9916 2.6395 1.1963
N -1.1743 -0.6807 -0.5257
C -1.8944 -1.5209 -1.4074
H -2.3847 -2.3000 -0.8340
H -0.3350 1.7906 0.9625
C 1.8679 1.6073 0.9104
H -0.8044 0.1745 -0.9069
C -0.6121 -1.1310 0.6356
F -1.0420 -2.1286 -2.3203
H 1.6783 0.4177 -0.9454

### CC(=O)[C@@H](O[C@@H]1CN[C@@H](S(C)(=O)=O)CC[C@@H]1F)c1ncsn1, C12H18FN3O4S2

Rotational constants (GHz): 0.505, 0.104, 0.095

40
C12H18FN3O4S2
H 1.0845 -2.1499 3.1720
C 0.4183 1.6977 -1.8721
C 1.4661 -0.2192 0.8896
C -1.0200 -0.2823 0.2659
H 0.8328 -3.4439 2.0225
S -1.3243 5.0545 -2.5675
H -0.3290 1.0789 -2.3871
H 1.6588 -2.2153 0.1914
S -1.7038 -3.2653 2.7323
H -3.9617 -3.3994 3.1783
H 0.9932 1.8275 -4.5213
H -3.6345 -2.2952 1.8052
C -0.7121 -1.9328 2.0418
H 0.6827 6.2377 -1.7396
C 0.4065 0.0472 -0.1629
H 2.1574 2.9988 -3.9153
O 2.6339 0.8097 -1.9772
O -1.7008 -4.3379 1.7747
H 2.7306 1.4083 -4.4536
H 2.3788 0.2625 0.5456
C 1.9206 1.9350 -3.9591
C 0.2415 5.2716 -1.9289
H 2.7184 -1.8335 1.5211
O -1.2524 -3.5096 4.0730
N -1.2502 -1.6369 0.7368
H -1.6850 -0.0865 -0.5770
O 0.4476 1.4337 -0.4985
C 0.7581 -2.3632 2.1568
C 1.7022 -1.6991 1.1521
F 1.0982 0.4104 2.0815
C -3.3344 -2.5941 2.8036
C -0.0020 3.1261 -2.0526
N -1.1892 3.4155 -2.5379
H -1.0013 -2.3469 0.0611
H -3.3402 -1.7565 3.4955
N 0.8485 4.1369 -1.7024
C 1.7694 1.4255 -2.5526
H -0.8919 -1.0664 2.6788
H -1.2994 0.4104 1.0596
H 0.6844 -0.5537 -1.0336

### CC(=O)[C@@H](O[C@H]1CN[C@@H](S(C)(=O)=O)CC[C@@H]1F)c1ncsn1, C12H18FN3O4S2

Rotational constants (GHz): 0.451, 0.141, 0.120

40
C12H18FN3O4S2
H 0.8837 1.1513 -2.0884
C 0.3103 0.9002 -1.1927
H -3.0104 2.0496 1.2240
H -2.7668 -2.6739 0.7576
O 2.2246 -3.1156 -0.3917
H -4.4491 -2.0623 0.9108
H 2.5064 -0.9151 1.8554
H 0.8608 -1.5207 1.7954
C -0.9086 0.0585 -1.5703
C 2.0468 -2.0211 0.0891
C 3.3224 -0.2354 -1.1089
C 4.7252 1.0928 -2.0864
H -3.5230 0.0642 -0.3154
N -1.5326 -0.5686 -0.4099
S -2.8652 -0.5807 1.8209
C -2.3480 1.7079 0.4285
H -3.6000 -2.7044 2.3449
H 2.1940 -2.6590 2.1024
N 4.3588 -0.5826 -0.3805
H -0.5970 -0.7259 -2.2624
H -0.8048 -0.7351 0.2783
H -0.9140 3.0851 1.2161
C -0.0126 2.2015 -0.4772
H -0.4507 1.4120 1.4566
N 3.4751 0.7097 -2.0876
H 1.5447 -1.1744 -1.7965
O -3.8956 0.1434 2.5064
C -2.5824 0.2042 0.2246
H -1.6282 0.6798 -2.1041
C 1.9581 -0.8159 -0.8522
S 5.6508 0.2877 -0.9047
O -1.5780 -0.7536 2.4452
F -0.6235 3.0353 -1.4172
C -3.4865 -2.1770 1.4005
C 1.8972 -1.7676 1.5591
H 5.1277 1.8312 -2.7622
O 1.1294 0.1792 -0.2711
C -0.9061 2.1023 0.7448
H 0.9337 2.6690 -0.2043
H -2.6666 2.2241 -0.4770

### C#C[C@@H](N)C(=O)OCC(F)(F)F, C6H6F3NO2

Rotational constants (GHz): 1.807, 0.454, 0.412

18
C6H6F3NO2
H 1.6988 -1.0341 2.4617
O -0.2203 0.6524 -0.3665
O 1.8323 0.0598 0.3267
H 0.4286 -1.3171 3.4496
H -1.2203 -3.9861 0.4206
N 0.7995 -0.6769 2.7610
H 0.9018 0.4939 -2.1044
C 0.3949 1.2440 -1.5014
H -0.9654 -0.0241 1.8585
C -0.9058 -3.0265 0.7488
C 0.6427 0.0627 0.4763
H 1.1044 2.0130 -1.2051
F -1.5970 0.9718 -2.7294
F -1.3644 2.8045 -1.6258
C -0.0911 -0.6273 1.6147
C -0.5525 -1.9368 1.1223
C -0.7085 1.8722 -2.3142
F -0.1776 2.4546 -3.3934